Computed bond dissociation enthalpy by substituent (gas phase, 298.15 K, ±0.6 kcal/mol)

substituent: molecule | product | bond dissociation enthalpy (kcal/mol)
- 4-pyridyl: NCC(Cc1ccncc1)[N+](=O)[O-] | [CH2]N + O=[N+]([O-])[CH]Cc1ccncc1 | 82.1
- methylthio: CSCC(CN)[N+](=O)[O-] | CSC[CH][N+](=O)[O-] + [CH2]N | 79.6
- cyclopropyl: NCC(CC1CC1)[N+](=O)[O-] | [CH2]N + O=[N+]([O-])[CH]CC1CC1 | 80.8
- chloromethyl: NCC(CCCl)[N+](=O)[O-] | [CH2]N + O=[N+]([O-])[CH]CCCl | 81.6
- fluoromethyl: NCC(CCF)[N+](=O)[O-] | [CH2]N + O=[N+]([O-])[CH]CCF | 81.0